**Geometry and vibrations, calculated (gas phase, Å, at the energy minimum)**

**CC(C)(C)[C@]1(C(F)(F)F)O[C@H]2CCSC[C@H]2S1, C11H17F3OS2**

Frequencies (harmonic, cm-1): 52, 76, 78, 95, 141, 181, 196, 208, 225, 244, 271, 296, 305, 310, 316, 338, 344, 352, 356, 366, 385, 404, 422, 442, 511, 534, 560, 580, 651, 682, 709, 737, 748, 775, 823, 829, 877, 926, 942, 955, 957, 964, 968, 971, 982, 1047, 1059, 1071, 1086, 1112, 1128, 1171, 1195, 1201, 1210, 1227, 1248, 1259, 1264, 1270, 1286, 1312, 1328, 1362, 1387, 1395, 1396, 1407, 1409, 1434, 1467, 1471, 1478, 1492, 1498, 1504, 1516, 1520, 1536, 3039, 3041, 3043, 3047, 3056, 3066, 3081, 3090, 3094, 3110, 3115, 3120, 3120, 3129, 3140, 3154, 3166
Zero-point energy: 7.466 eV
Entropy at 298.15 K (vibrations below 60 cm^-1 counted as 60): 534.9 J/(mol K)
Rotational constants (GHz): 0.683, 0.299, 0.279

34
CC(C)(C)[C@]1(C(F)(F)F)O[C@H]2CCSC[C@H]2S1 C11H17F3OS2
S 0.63 -1.39 -1.19
F 0.39 1.37 -2.84
H 3.14 0.86 1.33
C -0.68 -0.94 1.02
H -3.39 -0.23 0.55
F -1.45 0.45 -2.25
H 2.58 1.30 -2.24
H 2.45 2.92 0.43
S -3.33 -2.62 0.36
F -0.86 2.30 -1.36
H 0.22 -1.10 1.62
C -0.39 1.13 -1.79
C 0.35 0.36 -0.67
H 1.48 0.62 1.87
H -1.90 -3.07 -1.48
H 3.73 1.26 -0.91
H -0.31 -2.94 0.34
H 0.71 2.74 0.68
C 1.70 1.04 -0.25
C -1.88 -0.92 1.95
O -0.59 0.33 0.38
C -0.67 -2.00 -0.08
C -2.00 -2.23 -0.80
C 2.81 0.82 -1.29
H -1.77 -1.74 2.66
H 2.99 -0.24 -1.47
C 1.53 2.54 -0.01
H -2.28 -1.36 -1.38
H 2.33 -0.66 0.97
H -4.03 -1.05 1.98
H 1.35 3.09 -0.93
H -1.83 0.01 2.51
C 2.18 0.42 1.06
C -3.22 -1.05 1.25

**CC(C)(C)[C@]1(C(F)(F)F)O[C@H]2CCSC[C@@H]2S1, C11H17F3OS2**

Frequencies (harmonic, cm-1): 54, 57, 82, 89, 160, 176, 181, 215, 228, 266, 268, 276, 282, 295, 306, 325, 342, 350, 365, 373, 386, 418, 418, 438, 480, 521, 557, 578, 603, 654, 681, 737, 743, 789, 828, 852, 859, 942, 944, 956, 956, 969, 980, 1010, 1044, 1055, 1062, 1082, 1087, 1117, 1131, 1167, 1194, 1205, 1212, 1232, 1248, 1258, 1266, 1276, 1283, 1313, 1318, 1338, 1348, 1396, 1398, 1408, 1419, 1434, 1473, 1478, 1489, 1492, 1496, 1502, 1514, 1518, 1534, 2992, 3040, 3042, 3045, 3046, 3049, 3051, 3091, 3104, 3108, 3116, 3116, 3119, 3120, 3129, 3140, 3148
Zero-point energy: 7.453 eV
Entropy at 298.15 K (vibrations below 60 cm^-1 counted as 60): 539.0 J/(mol K)
Rotational constants (GHz): 0.708, 0.268, 0.256

34
CC(C)(C)[C@]1(C(F)(F)F)O[C@H]2CCSC[C@@H]2S1 C11H17F3OS2
C -1.24 2.72 0.85
C -0.09 -2.67 -2.81
H -0.89 -0.68 -3.01
H -0.52 3.52 1.02
H -0.85 -1.37 -0.62
O -0.02 0.50 -0.84
C 1.28 -1.44 -0.43
H 0.04 0.55 3.23
C -1.88 0.37 1.27
C -0.72 1.37 1.36
C -0.01 -1.16 -2.58
H -1.58 -0.62 1.61
H 2.16 -1.09 -0.97
C 0.44 0.84 0.46
F 1.14 2.87 -0.58
H 0.88 -0.74 -3.05
H -1.01 -3.07 -2.39
H -0.08 -2.90 -3.87
C 1.57 1.86 0.18
C 0.02 -0.89 -1.09
H -2.26 0.30 0.26
C -0.30 1.50 2.82
F 2.58 1.30 -0.49
F 2.07 2.38 1.30
H 2.13 -3.36 0.09
H 0.48 2.25 2.96
S 1.32 -3.58 -2.11
H -1.48 2.68 -0.21
H -1.17 1.81 3.40
C 1.25 -2.95 -0.41
S 1.21 -0.66 1.20
H 0.36 -3.32 0.10
H -2.15 2.96 1.40
H -2.68 0.72 1.92

**CC(C)(C)[C@]1(C(F)(F)NCN2CC[C@H]([Si](C)(C)C)NC2)CCCN1, C17H36F2N4Si**

Frequencies (harmonic, cm-1): 15, 22, 29, 49, 53, 70, 81, 99, 116, 138, 146, 151, 159, 167, 178, 186, 192, 198, 209, 220, 228, 233, 241, 261, 279, 282, 293, 309, 316, 334, 343, 355, 380, 386, 400, 404, 435, 446, 470, 480, 498, 521, 558, 575, 588, 606, 635, 660, 677, 695, 703, 718, 746, 764, 772, 801, 817, 828, 847, 856, 863, 864, 878, 883, 906, 913, 938, 947, 949, 952, 954, 967, 989, 1000, 1006, 1025, 1041, 1049, 1056, 1063, 1088, 1095, 1114, 1120, 1153, 1156, 1161, 1169, 1197, 1208, 1214, 1225, 1240, 1253, 1254, 1264, 1274, 1282, 1285, 1286, 1293, 1296, 1303, 1320, 1334, 1338, 1349, 1350, 1367, 1378, 1380, 1407, 1410, 1416, 1438, 1441, 1449, 1458, 1462, 1462, 1468, 1473, 1478, 1479, 1482, 1486, 1493, 1497, 1498, 1500, 1500, 1507, 1513, 1516, 1518, 1528, 1532, 1536, 2907, 2931, 2972, 2977, 2987, 3020, 3023, 3025, 3027, 3030, 3038, 3040, 3044, 3067, 3074, 3076, 3086, 3090, 3094, 3105, 3106, 3107, 3107, 3109, 3109, 3110, 3117, 3117, 3119, 3130, 3140, 3145, 3164, 3499, 3540, 3564
Zero-point energy: 14.441 eV
Entropy at 298.15 K (vibrations below 60 cm^-1 counted as 60): 745.5 J/(mol K)
Rotational constants (GHz): 0.477, 0.085, 0.082

60
CC(C)(C)[C@]1(C(F)(F)NCN2CC[C@H]([Si](C)(C)C)NC2)CCCN1 C17H36F2N4Si
C 0.87 -0.26 2.59
H 2.08 1.08 0.73
H 1.62 0.93 -6.47
C 1.01 1.30 0.74
N 0.46 1.47 -0.59
C -0.77 -0.36 5.43
C -0.02 -1.31 3.31
C -0.05 -2.79 1.20
H -0.65 0.39 1.54
H -0.61 3.60 -6.82
C 1.43 -3.43 3.08
H 0.78 -2.29 0.70
H -0.97 -2.31 0.86
C -0.18 3.55 -5.81
H -2.15 0.28 -4.60
C -1.02 -3.64 3.31
H -0.08 -3.83 0.87
H 1.41 -4.46 2.72
N 0.33 0.19 1.38
C 0.59 0.62 -6.27
H -0.90 -4.65 2.92
H 1.31 -0.95 5.03
F 2.13 -0.74 2.37
H 0.85 3.90 -5.88
H 0.58 3.89 -2.96
H 1.65 1.80 -3.62
H -2.01 -3.30 3.02
Si -0.27 1.82 -5.13
H 2.28 -2.93 2.64
C 0.29 -1.28 4.83
H -1.97 -1.33 2.60
C 0.87 2.76 -1.15
H -0.73 4.26 -5.19
H -2.74 0.10 4.59
H 1.96 2.82 -1.25
H 1.59 -3.47 4.16
H -0.49 0.68 5.31
F 1.09 0.81 3.45
C 0.89 0.39 -1.48
H -0.95 -0.57 6.48
H 0.18 -2.28 5.24
H 0.62 -0.37 -5.82
H -0.98 -3.70 4.39
C -1.98 -0.68 4.56
H -2.44 -1.62 4.88
C 0.10 -2.76 2.72
N -1.40 -0.77 3.22
N 0.30 0.48 -2.79
H 0.56 3.55 -0.47
H -2.57 1.94 -4.18
H 0.07 0.54 -7.23
H -2.60 1.42 -5.86
H 0.62 -0.55 -1.02
H 0.87 2.24 1.28
H 1.99 0.42 -1.61
C -2.06 1.32 -4.92
C 0.57 1.77 -3.44
H -0.86 3.02 -2.39
C 0.23 2.95 -2.52
H -0.71 0.36 -2.69

**CC(C)(C)[C@]1(C(F)F)c2c(cccc2[N+](=O)[O-])C[C@H](CCO)[C@@H]1Br, C17H22BrF2NO3**

Frequencies (harmonic, cm-1): 22, 51, 58, 70, 90, 110, 136, 144, 150, 157, 160, 165, 174, 186, 195, 208, 210, 247, 271, 282, 286, 303, 318, 331, 350, 355, 360, 375, 410, 417, 433, 447, 464, 488, 515, 535, 564, 571, 589, 597, 609, 665, 728, 741, 752, 793, 809, 813, 830, 843, 889, 919, 928, 941, 950, 960, 966, 974, 981, 995, 1004, 1042, 1064, 1069, 1096, 1103, 1111, 1114, 1125, 1156, 1164, 1169, 1184, 1197, 1202, 1218, 1228, 1238, 1245, 1252, 1264, 1275, 1307, 1314, 1325, 1339, 1387, 1396, 1403, 1406, 1408, 1418, 1419, 1436, 1451, 1454, 1471, 1477, 1483, 1493, 1498, 1503, 1505, 1522, 1534, 1538, 1539, 1584, 1611, 1647, 3004, 3033, 3035, 3047, 3050, 3050, 3054, 3072, 3090, 3107, 3116, 3133, 3134, 3157, 3171, 3176, 3191, 3203, 3206, 3206, 3220, 3861
Zero-point energy: 10.203 eV
Entropy at 298.15 K (vibrations below 60 cm^-1 counted as 60): 661.7 J/(mol K)
Rotational constants (GHz): 0.294, 0.185, 0.172

46
CC(C)(C)[C@]1(C(F)F)c2c(cccc2[N+](=O)[O-])C[C@H](CCO)[C@@H]1Br C17H22BrF2NO3
O 3.33 1.13 0.99
C -4.05 -0.11 1.10
C -0.75 2.17 -1.73
H -3.96 0.47 0.18
C 0.63 -1.99 0.51
N 3.40 0.45 -0.02
Br -1.59 -1.04 -1.75
H -1.44 1.49 -2.20
C -1.22 -0.03 -0.09
H -3.37 -1.92 0.22
C -0.78 -2.18 1.02
C 0.55 1.50 -1.24
H -4.26 1.48 2.23
H 1.15 1.43 -3.29
H 3.32 -4.04 0.05
H 0.95 3.39 -0.21
C 0.37 1.33 1.30
H 0.68 -0.15 -2.68
F -0.70 2.16 1.43
H -1.26 -2.94 0.39
C 0.25 0.49 0.00
H 0.93 -4.09 0.73
F 0.40 0.55 2.42
H -3.29 -1.89 1.98
C 1.45 2.70 -0.89
C 1.19 0.77 -2.43
H 1.27 1.93 1.32
C 1.18 -0.74 0.16
C 2.74 -3.13 0.11
H 1.61 3.25 -1.82
C 2.57 -0.76 -0.05
O 4.16 0.67 -0.95
C 3.34 -1.90 -0.12
H -1.43 -0.38 1.97
H -5.08 -0.46 1.17
H -0.71 -2.61 2.02
H -1.88 0.82 -0.16
H 4.40 -1.81 -0.32
H 2.24 0.54 -2.26
H 2.42 2.47 -0.49
C 1.41 -3.15 0.47
C -3.12 -1.30 1.08
H -0.46 2.91 -2.48
C -1.63 -0.93 1.06
H -1.25 2.71 -0.93
O -3.71 0.69 2.23

**CC(C)(C)[C@]1(C(F)F)c2c(cccc2[N+](=O)[O-])C[C@@H](CCO)[C@H]1Br, C17H22BrF2NO3**

Frequencies (harmonic, cm-1): 32, 43, 54, 78, 85, 110, 120, 122, 143, 152, 167, 178, 188, 194, 210, 224, 244, 252, 272, 280, 284, 302, 319, 340, 341, 356, 366, 404, 408, 416, 422, 439, 456, 490, 504, 542, 561, 583, 592, 621, 657, 664, 696, 735, 754, 765, 806, 819, 838, 844, 876, 916, 919, 943, 950, 954, 959, 975, 984, 993, 1027, 1045, 1052, 1066, 1083, 1100, 1103, 1120, 1132, 1156, 1170, 1181, 1182, 1206, 1212, 1225, 1231, 1238, 1246, 1253, 1265, 1293, 1301, 1332, 1344, 1372, 1392, 1396, 1404, 1405, 1409, 1417, 1419, 1423, 1427, 1448, 1472, 1482, 1485, 1492, 1498, 1501, 1508, 1520, 1525, 1529, 1537, 1593, 1617, 1645, 3016, 3025, 3038, 3043, 3044, 3050, 3065, 3078, 3103, 3108, 3113, 3118, 3120, 3142, 3152, 3163, 3166, 3174, 3177, 3202, 3216, 3845
Zero-point energy: 10.203 eV
Entropy at 298.15 K (vibrations below 60 cm^-1 counted as 60): 659.5 J/(mol K)
Rotational constants (GHz): 0.294, 0.182, 0.173

46
CC(C)(C)[C@]1(C(F)F)c2c(cccc2[N+](=O)[O-])C[C@@H](CCO)[C@H]1Br C17H22BrF2NO3
H -0.68 1.44 1.99
H 2.26 -3.17 -1.12
H 2.90 0.87 1.80
C 0.35 0.58 -0.64
H 2.09 2.93 0.13
C -3.23 2.13 -0.49
C -1.93 -0.26 0.09
C 0.20 0.80 1.97
H -0.14 -3.71 -0.91
F 1.09 2.60 -1.81
C 1.88 -3.65 -0.22
H -1.93 -2.32 -0.31
H 0.38 3.16 0.53
C 0.10 -1.86 0.18
H -3.80 -0.89 0.88
O 2.67 -3.16 0.85
C 1.28 2.60 0.77
H 2.51 -3.71 1.62
H -3.71 3.06 -0.75
H 2.01 -4.73 -0.34
C 1.06 1.07 0.72
C 0.95 1.26 -1.90
H 0.36 1.05 -2.79
H -4.96 1.25 0.43
C -1.40 -1.65 0.37
C -3.93 1.12 0.16
H 0.80 1.04 2.84
C 0.63 -0.93 -0.89
C 0.40 -3.34 -0.04
Br -0.14 -1.51 -2.62
O -1.19 4.11 -1.10
H 0.62 -1.58 1.09
C -1.17 0.77 -0.52
F 2.21 0.78 -2.12
H 2.41 -0.65 1.05
C -3.27 -0.07 0.41
H 1.55 2.84 1.80
H 0.02 -3.89 0.83
C -1.90 1.93 -0.83
H 3.09 0.64 0.06
O -1.33 2.84 -2.85
H 1.69 -1.08 -1.03
H -1.69 -1.94 1.38
C 2.44 0.43 0.91
N -1.40 3.05 -1.65
H -0.14 -0.23 2.09

**CC(C)(C)[C@]1([C@@H](O)C2CCCCC2)CCc2ncccc21, C19H29NO**

Frequencies (harmonic, cm-1): 37, 55, 70, 91, 99, 116, 153, 181, 193, 205, 220, 244, 264, 268, 277, 293, 300, 318, 341, 345, 351, 360, 381, 407, 420, 442, 447, 453, 482, 505, 517, 564, 570, 629, 673, 696, 706, 747, 787, 797, 803, 814, 839, 863, 872, 886, 915, 935, 940, 945, 949, 952, 959, 972, 993, 996, 1011, 1012, 1034, 1052, 1056, 1066, 1074, 1080, 1095, 1112, 1119, 1134, 1145, 1167, 1174, 1193, 1209, 1238, 1241, 1249, 1252, 1262, 1265, 1281, 1291, 1294, 1298, 1304, 1332, 1341, 1348, 1359, 1371, 1378, 1385, 1388, 1390, 1401, 1406, 1416, 1432, 1433, 1461, 1480, 1486, 1490, 1492, 1493, 1495, 1496, 1497, 1501, 1504, 1514, 1517, 1522, 1529, 1620, 1627, 2991, 3007, 3011, 3021, 3026, 3034, 3037, 3038, 3044, 3050, 3052, 3069, 3071, 3075, 3086, 3091, 3099, 3101, 3104, 3107, 3110, 3122, 3124, 3149, 3160, 3174, 3182, 3206, 3808
Zero-point energy: 12.249 eV
Entropy at 298.15 K (vibrations below 60 cm^-1 counted as 60): 590.4 J/(mol K)
Rotational constants (GHz): 0.587, 0.206, 0.194

50
CC(C)(C)[C@]1([C@@H](O)C2CCCCC2)CCc2ncccc21 C19H29NO
N 2.23 3.45 -1.92
H 1.31 1.21 -3.48
C 0.81 -2.15 -1.04
H -2.36 -2.42 2.83
H -2.75 -2.93 0.33
H -2.94 0.06 -0.26
H -4.62 -0.85 1.53
H -0.25 -0.29 -2.45
C 2.14 -1.17 0.82
C 2.21 2.20 0.59
C 1.54 -0.88 -0.56
H -3.43 -1.29 3.65
H -4.64 -2.57 1.88
C -0.11 0.63 -1.90
C 0.63 0.40 -0.54
H 3.31 -1.61 -1.56
O -1.10 1.69 0.60
C -1.32 -0.63 0.97
H -1.26 -0.22 3.09
C -0.33 0.50 0.68
C 2.93 3.94 -0.89
H 3.51 3.82 1.17
H 2.38 -0.48 -2.54
H 1.49 -3.00 -0.94
H -2.58 0.57 2.24
H -4.07 -2.13 -0.51
H 0.31 0.56 1.57
C 1.54 2.34 -1.69
H 2.20 1.74 1.57
H 1.37 -1.42 1.56
C 1.50 1.66 -0.47
C -3.99 -1.73 1.61
H 3.39 0.11 -1.21
H -0.75 -1.55 1.10
H -1.09 1.04 -1.68
C -2.01 -0.36 2.32
C -3.32 -1.99 0.27
H -0.50 2.43 0.53
C -2.37 -0.86 -0.11
H 2.81 -2.03 0.75
H -1.90 -1.10 -1.07
H 0.54 -2.08 -2.09
C 0.68 1.67 -2.72
C -2.95 -1.50 2.70
C 2.94 3.36 0.37
H 0.04 2.39 -3.22
H -0.09 -2.37 -0.48
H 3.49 4.85 -1.08
H 2.72 -0.33 1.20
C 2.72 -0.69 -1.52